## Electron affinities of radicals, computed (isolated molecules, 298.15 K, from a machine-learned potential, ±2 kJ/mol)

radical: anion; electron affinity (kJ/mol)
[NH]Cc1cc(C2CC2)no1: [NH-]Cc1cc(C2CC2)no1; 124.5